Calculated geometry and vibrations (isolated molecules, Å, at the energy minimum)

CS(=O)(=O)C/C(=N\O)[N+](=O)[O-], C3H6N2O5S:

Harmonic vibrations (cm^-1): 17, 38, 77, 126, 198, 223, 238, 276, 310, 359, 368, 385, 455, 468, 499, 523, 590, 691, 736, 755, 792, 870, 916, 979, 986, 1052, 1138, 1178, 1253, 1290, 1361, 1374, 1392, 1416, 1439, 1456, 1460, 1610, 1708, 3068, 3093, 3168, 3171, 3194, 3819
Zero-point energy: 302 kJ/mol
Entropy at 298.15 K (vibrations below 60 cm^-1 counted as 60): 439.9 J/(mol K)
Rotational constants (GHz): 1.463, 0.803, 0.597

17
CS(=O)(=O)C/C(=N\O)[N+](=O)[O-] C3H6N2O5S
O 0.6779 -2.7141 0.4802
N 1.5119 -1.6608 0.7471
H -2.3819 2.1075 0.4137
H -0.6063 2.1211 0.6366
H -0.2054 -1.4432 -1.2654
H -1.3089 2.2068 -1.0106
H 1.0221 -3.4096 1.0479
O 3.0324 0.4147 1.0287
C -1.4229 1.8111 -0.0060
O -1.5031 -0.4558 1.2606
S -1.4977 0.0515 -0.0774
C 1.1767 -0.6225 0.0926
N 2.0419 0.5471 0.3456
O 1.6641 1.5923 -0.1784
H 0.2775 0.2291 -1.6555
C 0.0480 -0.4673 -0.8547
O -2.5265 -0.3079 -1.0050

C=C[C@@H](OC/C=C\CN)c1ccc(C)cc1, C14H19NO:

Harmonic vibrations (cm^-1): 12, 28, 35, 55, 75, 79, 118, 133, 156, 176, 211, 218, 262, 283, 305, 335, 365, 385, 416, 431, 508, 519, 563, 572, 627, 648, 658, 732, 740, 795, 836, 849, 862, 865, 933, 944, 948, 969, 988, 994, 1002, 1008, 1016, 1024, 1028, 1041, 1064, 1083, 1090, 1105, 1128, 1152, 1202, 1208, 1227, 1242, 1278, 1287, 1302, 1310, 1319, 1337, 1362, 1371, 1382, 1417, 1417, 1444, 1449, 1457, 1495, 1502, 1503, 1518, 1552, 1626, 1655, 1662, 1692, 1718, 2979, 2992, 3038, 3043, 3093, 3104, 3104, 3126, 3126, 3155, 3160, 3161, 3167, 3169, 3176, 3188, 3255, 3493, 3578
Zero-point energy: 792 kJ/mol
Entropy at 298.15 K (vibrations below 60 cm^-1 counted as 60): 553.3 J/(mol K)
Rotational constants (GHz): 0.567, 0.431, 0.283

35
C=C[C@@H](OC/C=C\CN)c1ccc(C)cc1 C14H19NO
H -4.7091 0.9281 1.8044
N 1.3861 0.4316 -3.1832
C 0.0039 2.8716 -0.9901
O -1.1476 1.8886 0.8913
H 0.4985 2.9454 -3.0054
H 2.4582 -4.1181 0.6162
H 0.5414 -2.1921 3.2016
C 0.7482 -2.2683 -0.1674
C 0.6920 2.4548 -2.0554
H -3.2692 2.0885 1.9545
H 1.7487 0.8126 -1.1739
C 0.9842 -2.6471 1.1499
H -0.7239 3.6643 -1.1232
C -0.4676 -0.8473 1.8769
H 1.2234 -2.8157 -0.9720
C 1.8654 -3.8194 1.4786
C 1.7246 1.3714 -2.1073
H 0.8578 1.5559 0.4911
H 1.3609 0.9197 -4.0700
C -0.6981 -0.4727 0.5518
H 2.1090 -0.2718 -3.2659
C -3.6991 1.1945 1.5292
H 1.2698 -4.6787 1.7888
H 0.3927 3.1502 1.0870
H -0.2245 -0.8900 -1.4992
H 2.5460 -3.5812 2.2951
H -0.9421 -0.2883 2.6730
C -1.5967 0.7085 0.2454
C -0.0818 -1.1881 -0.4671
H -3.4426 -0.4616 0.2642
H -1.5907 0.8582 -0.8419
C 0.1087 2.3463 0.4086
H 2.7126 1.8292 -2.2384
C -3.0052 0.4370 0.6834
C 0.3657 -1.9158 2.1694

O=[N+]([O-])c1ccc([C@@H](Br)CC(F)(F)F)cc1, C9H7BrF3NO2:

Harmonic vibrations (cm^-1): 24, 31, 40, 60, 88, 112, 139, 158, 196, 236, 298, 312, 373, 398, 416, 468, 516, 529, 543, 574, 622, 641, 647, 698, 733, 783, 791, 847, 858, 871, 877, 955, 984, 996, 1034, 1072, 1118, 1134, 1142, 1180, 1200, 1212, 1241, 1280, 1297, 1330, 1345, 1382, 1386, 1406, 1455, 1479, 1536, 1588, 1651, 1658, 3087, 3127, 3147, 3191, 3191, 3236, 3236
Zero-point energy: 408 kJ/mol
Entropy at 298.15 K (vibrations below 60 cm^-1 counted as 60): 517.3 J/(mol K)
Rotational constants (GHz): 0.517, 0.237, 0.183

23
O=[N+]([O-])c1ccc([C@@H](Br)CC(F)(F)F)cc1 C9H7BrF3NO2
C 0.2851 2.1252 -1.9928
F 0.2440 2.3504 -0.6771
O -1.0398 -0.8081 4.3811
H -2.0956 -0.3586 -0.2206
C 0.0354 -0.8075 2.3435
Br -0.9221 -1.8548 -2.7417
O 1.0997 -1.1510 4.3587
C 1.2319 -0.7662 0.2857
F -0.1779 3.2218 -2.5987
H 1.0842 -0.5113 -2.2574
H -1.5386 1.0547 -2.0482
H 2.1633 -0.8216 -0.2612
N 0.0318 -0.9320 3.8072
C 1.2406 -0.8917 1.6696
F 1.5757 1.9941 -2.3316
C -1.1719 -0.6109 1.6875
C -1.1618 -0.4922 0.3082
C 0.0692 -0.3918 -1.8910
H -2.0860 -0.5568 2.2569
H 2.1533 -1.0504 2.2212
H -0.5390 0.9054 -3.4930
C -0.5199 0.9154 -2.4053
C 0.0386 -0.5619 -0.4011

C/[N+]([O-])=C/C#N, C3H4N2O:

Harmonic vibrations (cm^-1): 125, 157, 167, 402, 445, 450, 614, 626, 678, 995, 1022, 1118, 1150, 1243, 1436, 1473, 1478, 1502, 1612, 2270, 3081, 3182, 3187, 3269
Zero-point energy: 190 kJ/mol
Entropy at 298.15 K (vibrations below 60 cm^-1 counted as 60): 325.1 J/(mol K)
Rotational constants (GHz): 11.059, 2.286, 1.918

10
C/[N+]([O-])=C/C#N C3H4N2O
N -0.1835 0.3370 0.2257
O -0.2871 1.4683 0.7516
H -1.5153 -0.6814 1.4370
N 2.9509 1.3960 -0.7424
H 0.8630 -1.0839 -0.8450
C 0.8749 -0.0919 -0.4328
C 1.9994 0.7536 -0.5827
H -1.1608 -1.5031 -0.1124
C -1.3464 -0.5513 0.3734
H -2.1952 -0.0434 -0.0723